Computed conformers of COCC(C)(C)S(C)(=O)=O (gas phase, atoms numbered as in the SMILES, hydrogens last, ±0.1 kcal/mol):

conformer: shape | relative energy (kcal/mol)
1: C1-O2-C3-C4 -179°; O2-C3-C4-C5 -178°; C3-C4-S7-C8 -74° | 0.00
2: C1-O2-C3-C4 -180°; O2-C3-C4-C5 -62°; C3-C4-S7-C8 -180° | 1.76
3: C1-O2-C3-C4 -176°; O2-C3-C4-C5 -56°; C3-C4-S7-C8 71° | 1.90
4: C1-O2-C3-C4 177°; O2-C3-C4-C5 175°; C3-C4-S7-C8 37° | 4.12